**Bonds broken and formed (computed, isolated molecules, 298.15 K, bond dissociation enthalpies in kcal/mol, from a machine-learned potential, ±0.5 kcal/mol)**

COCCC(C)N + BrBr → NBr + COCCC(C)Br
Broken: N-C in COCCC(C)N 86.3, Br-Br in BrBr 46.0
Formed: N-Br in NBr 52.1, C-Br in COCCC(C)Br 72.4
ΔH = 132.3 - 124.5 = 7.8 kcal/mol

CS(=O)(=O)CC(N)CN + OO → NO + CS(=O)(=O)CC(N)CO
Broken: N-C in CS(=O)(=O)CC(N)CN 88.8, O-O in OO 50.1
Formed: N-O in NO 63.6, C-O in CS(=O)(=O)CC(N)CO 96.9
ΔH = 138.9 - 160.5 = -21.6 kcal/mol

CSCC(N)CO + N → CSN + CC(N)CO
Broken: S-C in CSCC(N)CO 73.6, N-H in N 107.2
Formed: S-N in CSN 67.1, C-H in CC(N)CO 101.8
ΔH = 180.8 - 168.9 = 11.9 kcal/mol